Isomers of C8H13ClO (computed, gas phase, 298.15 K, ±0.009 eV)

isomer	ΔH relative to the lowest isomer listed (eV)
O=C[C@@H]1CC[C@H](CCl)CC1	0.005
O=C[C@@H]1CC[C@@H](CCl)CC1	0.000